Electron affinities of radicals, calculated (isolated molecules, 298.15 K, ±2 kJ/mol)

radical: anion; electron affinity (kJ/mol)
Cc1nsc(CC[O])n1: Cc1nsc(CC[O-])n1; 269.3
Cc1nonc1[N]B(O)O: Cc1nonc1[N-]B(O)O; 300.9
Cc1nocc1B([O])O: Cc1nocc1B([O-])O; 343.0
Cc1nonc1NB([O])O: Cc1nonc1NB([O-])O; 380.0